# Calculated enthalpies of isomers (gas phase, 298.15 K)

## C5H8BNO5 (±2 kJ/mol)

isomer                              ΔH relative to the lowest isomer listed (kJ/mol)
C=C[C@@H](O/C=C\B(O)O)[N+](=O)[O-]  425.4
NC(=O)[C@@H](O)/C=C\C(=O)B(O)O      55.3
CC(=O)O[C@@H]1NC(=O)[C@H]1B(O)O     0.0

## C5H9NO4 (±1.9 kJ/mol)

isomer                   ΔH relative to the lowest isomer listed (kJ/mol)
CC(=O)[C@@H](O)C(=O)OCN  58.9
C[C@@H](O)C(=O)OCC(N)=O  0.0

## C5H9NO2 (±0.8 kJ/mol)

isomer                   ΔH relative to the lowest isomer listed (kJ/mol)
CC(=O)O[C@@H]1C[C@@H]1N  2.8
CC(=O)O[C@@H]1C[C@H]1N   0.0

## C11H18O2 (±1 kJ/mol)

isomer                                   ΔH relative to the lowest isomer listed (kJ/mol)
C1C[C@@H]2C[C@H]3CCO[C@@H]3C[C@@H]2CO1   16.0
C1C[C@@H]2C[C@@H]3CCO[C@@H]3C[C@@H]2CO1  11.8
C1C[C@@H]2C[C@@H]3CCO[C@H]3C[C@H]2CO1    7.6
C1C[C@@H]2C[C@@H]3CCO[C@@H]3C[C@H]2CO1   0.0

## C19H34 (±1.2 kJ/mol)

isomer                                           ΔH relative to the lowest isomer listed (kJ/mol)
C1CCC[C@@H]2[C@H](CC1)CCC[C@@H]1CCCCCC[C@@H]12   20.5
C1CCC[C@@H]2[C@@H](CC1)CCC[C@@H]1CCCCCC[C@H]12   13.5
C1CCC[C@@H]2[C@@H](CC1)CCC[C@@H]1CCCCCC[C@@H]12  4.8
C1CCC[C@@H]2[C@@H](CC1)CCC[C@H]1CCCCCC[C@@H]12   0.0

## C8H15NO3S (±2 kJ/mol)

isomer                            ΔH relative to the lowest isomer listed (kJ/mol)
CS(=O)(=O)[C@@]12CCCC[C@@H]1OCN2  51.6
NS(=O)(=O)[C@@]12CCCC[C@@H]1CCO2  0.0

## C11H14OSi (±1 kJ/mol)

isomer                        ΔH relative to the lowest isomer listed (kJ/mol)
CC(=O)C/C=C\c1cccc([SiH3])c1  6.0
CC(=O)C/C=C/c1cccc([SiH3])c1  0.0

## C15H19NO (±1.1 kJ/mol)

isomer                                   ΔH relative to the lowest isomer listed (kJ/mol)
C=C[C@H](C[C@H](C=C)C(C)=O)c1ccc(N)cc1   1.2
C=C[C@@H](C[C@H](C=C)c1ccc(N)cc1)C(C)=O  0.0